Geometry and vibrations (calculated, gas phase, Å, at the energy minimum)

COC(=O)C[C@H](C#N)c1ccc(Cl)cc1, C11H10ClNO2

Harmonic vibrations (cm^-1): 21, 33, 64, 83, 103, 123, 149, 165, 173, 235, 270, 300, 344, 360, 385, 413, 416, 504, 529, 566, 607, 641, 690, 724, 733, 806, 843, 846, 904, 965, 971, 986, 1006, 1032, 1037, 1088, 1122, 1127, 1186, 1191, 1203, 1217, 1219, 1250, 1295, 1305, 1326, 1361, 1403, 1444, 1470, 1482, 1497, 1507, 1532, 1623, 1647, 1791, 2294, 3061, 3070, 3083, 3126, 3155, 3181, 3188, 3199, 3214, 3216
Zero-point energy: 118.8 kcal/mol
Entropy at 298.15 K (vibrations below 60 cm^-1 counted as 60): 508.8 J/(mol K)
Rotational constants (GHz): 0.690, 0.323, 0.244

25
C11H10ClNO2
C -0.7567 1.4515 -3.4870
O -1.1469 1.5600 -2.1103
C -1.3041 0.3903 -1.4857
O -1.1281 -0.6820 -2.0076
C -1.7662 0.5845 -0.0638
C -1.3422 -0.6004 0.8170
C -2.0805 -0.5428 2.0830
N -2.6620 -0.4636 3.0793
C 0.1548 -0.6181 1.0575
C 0.9772 -1.3995 0.2496
C 2.3559 -1.3924 0.4273
C 2.9068 -0.5950 1.4201
Cl 4.6216 -0.5842 1.6496
C 2.1043 0.1897 2.2378
C 0.7283 0.1727 2.0516
H 0.1949 0.9335 -3.5647
H -1.5101 0.9059 -4.0482
H -0.6716 2.4702 -3.8446
H -2.8547 0.6637 -0.0864
H -1.3775 1.5216 0.3294
H -1.6297 -1.5196 0.3062
H 0.5395 -2.0091 -0.5282
H 2.9970 -2.0007 -0.1930
H 2.5520 0.7962 3.0106
H 0.0983 0.7676 2.7003

CO[C@H](C#N)CF, C4H6FNO

Harmonic vibrations (cm^-1): 96, 112, 141, 178, 252, 277, 347, 483, 543, 586, 871, 957, 1072, 1094, 1126, 1182, 1190, 1235, 1294, 1315, 1378, 1439, 1486, 1504, 1505, 1516, 2288, 3014, 3016, 3074, 3082, 3138, 3163
Zero-point energy: 62.8 kcal/mol
Entropy at 298.15 K (vibrations below 60 cm^-1 counted as 60): 362.1 J/(mol K)
Rotational constants (GHz): 3.313, 2.120, 1.367

13
C4H6FNO
C 0.4999 1.8681 0.0936
O 0.1460 0.6468 0.7215
C 0.0430 -0.4153 -0.1789
C -1.1309 -0.2590 -1.0699
N -2.0538 -0.1314 -1.7541
C -0.0992 -1.7002 0.6106
F 1.1006 -1.9810 1.2220
H 1.4592 1.7738 -0.4203
H -0.2657 2.1791 -0.6205
H 0.5816 2.6083 0.8819
H 0.9365 -0.4851 -0.8104
H -0.3541 -2.5259 -0.0519
H -0.8630 -1.5782 1.3764

COC[C@H](C#N)B(O)O, C4H8BNO3

Harmonic vibrations (cm^-1): 53, 92, 113, 126, 163, 230, 239, 297, 338, 414, 432, 485, 555, 590, 654, 762, 776, 971, 999, 1022, 1045, 1100, 1136, 1160, 1189, 1222, 1232, 1268, 1309, 1384, 1429, 1469, 1488, 1502, 1515, 1537, 2293, 3004, 3016, 3033, 3055, 3082, 3154, 3706, 3856
Zero-point energy: 83.6 kcal/mol
Entropy at 298.15 K (vibrations below 60 cm^-1 counted as 60): 411.0 J/(mol K)
Rotational constants (GHz): 2.128, 1.184, 0.788

17
C4H8BNO3
C -2.1410 -0.3459 1.4624
O -0.8013 -0.4402 1.0135
C -0.4088 0.7156 0.2956
C 1.0463 0.5256 -0.1411
C 1.5012 1.7441 -0.8027
N 1.8114 2.7304 -1.3206
B 1.2851 -0.7850 -1.0314
O 2.2683 -0.7542 -1.9611
O 0.5472 -1.9027 -0.8368
H -2.8290 -0.2608 0.6180
H -2.3582 -1.2516 2.0194
H -2.2667 0.5211 2.1139
H -1.0546 0.8541 -0.5782
H -0.5072 1.5983 0.9336
H 1.6482 0.4047 0.7656
H 2.3566 -1.5924 -2.4202
H -0.0974 -1.7611 -0.1299

COC[C@H](C#N)C(=O)OC, C6H9NO3

Harmonic vibrations (cm^-1): 27, 58, 107, 110, 118, 152, 196, 212, 235, 303, 332, 370, 434, 471, 573, 664, 780, 872, 971, 1012, 1024, 1073, 1126, 1176, 1186, 1190, 1211, 1234, 1240, 1276, 1300, 1375, 1427, 1480, 1482, 1498, 1502, 1507, 1510, 1525, 1815, 2298, 3006, 3012, 3060, 3070, 3072, 3102, 3152, 3158, 3190
Zero-point energy: 94.7 kcal/mol
Entropy at 298.15 K (vibrations below 60 cm^-1 counted as 60): 441.8 J/(mol K)
Rotational constants (GHz): 1.527, 1.005, 0.684

19
C6H9NO3
C 1.0633 -2.7315 -0.8718
O 1.0096 -1.5020 -0.1789
C -0.1782 -1.3769 0.5579
C -0.2077 0.0531 1.0738
C -1.3051 0.2374 2.0250
N -2.1815 0.3580 2.7689
C -0.3826 1.0302 -0.0868
O -1.0112 0.7911 -1.0803
O 0.2360 2.1819 0.1710
C 0.0781 3.1792 -0.8502
H 1.0242 -3.5750 -0.1771
H 0.2353 -2.8143 -1.5800
H 2.0045 -2.7545 -1.4116
H -0.1986 -2.0776 1.3987
H -1.0546 -1.5515 -0.0728
H 0.7298 0.2783 1.5808
H 0.5024 2.8234 -1.7846
H 0.6118 4.0496 -0.4890
H -0.9755 3.4009 -0.9930

COC[C@H](C#N)CCl, C5H8ClNO

Harmonic vibrations (cm^-1): 53, 90, 106, 127, 189, 230, 249, 318, 373, 441, 552, 608, 731, 840, 923, 994, 1021, 1086, 1123, 1174, 1186, 1225, 1239, 1257, 1315, 1328, 1360, 1430, 1480, 1486, 1502, 1512, 1530, 2299, 3005, 3010, 3046, 3061, 3069, 3109, 3151, 3178
Zero-point energy: 80.1 kcal/mol
Entropy at 298.15 K (vibrations below 60 cm^-1 counted as 60): 400.5 J/(mol K)
Rotational constants (GHz): 2.003, 1.200, 0.859

16
C5H8ClNO
C -1.3947 -1.8233 1.0128
O -0.4694 -1.2288 0.1264
C 0.0871 -0.0589 0.6683
C 1.0043 0.5276 -0.3979
C 1.6945 1.7065 0.1320
N 2.2402 2.6286 0.5651
C 0.2722 0.8373 -1.6987
Cl -1.0192 2.0406 -1.4692
H -0.9137 -2.0964 1.9558
H -2.2262 -1.1453 1.2213
H -1.7719 -2.7186 0.5292
H 0.6660 -0.2816 1.5708
H -0.6930 0.6637 0.9273
H 1.7632 -0.2221 -0.6361
H 0.9547 1.2403 -2.4398
H -0.1939 -0.0694 -2.0674

COC[C@H](C#N)CF, C5H8FNO

Harmonic vibrations (cm^-1): 64, 90, 111, 129, 196, 234, 254, 328, 395, 442, 555, 671, 829, 944, 996, 1008, 1068, 1133, 1156, 1176, 1191, 1237, 1253, 1283, 1327, 1356, 1418, 1438, 1484, 1502, 1513, 1515, 1532, 2299, 3005, 3010, 3050, 3068, 3070, 3085, 3148, 3152
Zero-point energy: 81.1 kcal/mol
Entropy at 298.15 K (vibrations below 60 cm^-1 counted as 60): 392.7 J/(mol K)
Rotational constants (GHz): 3.039, 1.282, 1.019

16
C5H8FNO
C 2.0169 -1.1823 -0.9126
O 1.2786 -0.1231 -0.3399
C 0.1079 -0.5887 0.2817
C -0.6469 0.6391 0.7787
C -1.8061 0.2255 1.5738
N -2.7134 -0.1128 2.2048
C -1.0627 1.5473 -0.3672
F -1.8808 0.8510 -1.2369
H 2.9099 -0.7505 -1.3527
H 2.3053 -1.9137 -0.1530
H 1.4360 -1.6870 -1.6886
H -0.5167 -1.1448 -0.4241
H 0.3475 -1.2462 1.1236
H 0.0189 1.2130 1.4270
H -0.1782 1.8642 -0.9136
H -1.6163 2.4092 -0.0010